Electron affinities of radicals (computed, gas phase, 298.15 K, ±0.5 kcal/mol)

| radical | anion | electron affinity (kcal/mol) |
| --- | --- | --- |
| [O]B(O)C1CCOC1 | [O-]B(O)C1CCOC1 | 76.3 |
| [O]B(O)C1CCOO1 | [O-]B(O)C1CCOO1 | 79.8 |
| [O]B(O)C1CSCO1 | [O-]B(O)C1CSCO1 | 79.0 |
| [O]B(O)C1OCCCO1 | [O-]B(O)C1OCCCO1 | 77.7 |
| [O]B(O)CC(O)(Cc1cnsn1)Oc1ccc2cccc(O)c2c1 | [O-]B(O)CC(O)(Cc1cnsn1)Oc1ccc2cccc(O)c2c1 | 107.4 |
| [O]C(CB(O)O)(Cc1cnsn1)Oc1ccc2cccc(O)c2c1 | [O-]C(CB(O)O)(Cc1cnsn1)Oc1ccc2cccc(O)c2c1 | 87.9 |
| [O]c1cccc2ccc(OC(O)(CB(O)O)Cc3cnsn3)cc12 | [O-]c1cccc2ccc(OC(O)(CB(O)O)Cc3cnsn3)cc12 | 59.6 |
| [O]B(O)CC1CCCS1 | [O-]B(O)CC1CCCS1 | 68.9 |